Conformers (calculated, isolated molecules, atoms numbered as in the SMILES, hydrogens last, ±0.1 kcal/mol)

FC(F)(F)/C=C\C=N/C(F)(F)F

conformer: shape | energy above the lowest (kcal/mol)
- 1: F1-C2-C5-C6 59°; C5-C6-C7-N8 -179°; C7-N8-C9-F10 179° | 0.00
- 2: F1-C2-C5-C6 113°; C5-C6-C7-N8 177°; C7-N8-C9-F10 62° | 0.63

FC(F)(F)/C=C/C=N/C1CCC1

- 1: F1-C2-C5-C6 -121°; C5-C6-C7-N8 -180°; C7-N8-C9-C10 -129° | 0.00
- 2: F1-C2-C5-C6 121°; C5-C6-C7-N8 179°; C7-N8-C9-C10 131° | 0.62
- 3: F1-C2-C5-C6 -122°; C5-C6-C7-N8 -2°; C7-N8-C9-C10 126° | 1.99
- 4: F1-C2-C5-C6 -1°; C5-C6-C7-N8 1°; C7-N8-C9-C10 132° | 2.61
- 5: F1-C2-C5-C6 0°; C5-C6-C7-N8 -180°; C7-N8-C9-C10 54° | 2.91

FC(F)(F)/C=C\C=N/C1CCC1

- 1: F1-C2-C5-C6 -61°; C5-C6-C7-N8 179°; C7-N8-C9-C10 177° | 0.00
- 2: F1-C2-C5-C6 118°; C5-C6-C7-N8 173°; C7-N8-C9-C10 -74° | 0.64
- 3: F1-C2-C5-C6 178°; C5-C6-C7-N8 -180°; C7-N8-C9-C10 -89° | 1.23
- 4: F1-C2-C5-C6 114°; C5-C6-C7-N8 180°; C7-N8-C9-C10 -82° | 1.91

FC(F)(F)/C=C\C=N\C1CCC1

- 1: F1-C2-C5-C6 -178°; C5-C6-C7-N8 -180°; C7-N8-C9-C10 130° | 0.00
- 2: F1-C2-C5-C6 62°; C5-C6-C7-N8 179°; C7-N8-C9-C10 -133° | 0.63
- 3: F1-C2-C5-C6 60°; C5-C6-C7-N8 -180°; C7-N8-C9-C10 54° | 2.66
- 4: F1-C2-C5-C6 180°; C5-C6-C7-N8 -179°; C7-N8-C9-C10 48° | 4.36
- 5: F1-C2-C5-C6 40°; C5-C6-C7-N8 35°; C7-N8-C9-C10 -134° | 4.63

FC(F)(F)/C=C/C=N\Cl

- 1: F1-C2-C5-C6 0°; C5-C6-C7-N8 -180° | 0.00
- 2: F1-C2-C5-C6 122°; C5-C6-C7-N8 31° | 3.94

FC(F)(F)/C=C\C=N\Cl

- 1: F1-C2-C5-C6 -180°; C5-C6-C7-N8 180° | 0.00
- 2: F1-C2-C5-C6 89°; C5-C6-C7-N8 -44° | 4.87